## Calculated acidities (gas phase, 298.15 K, ±0.02 eV)

### CCc1cccc(CN)n1

ion formed          atom  deprotonation enthalpy (eV)
CCc1cccc(C[NH-])n1  N     16.938

### [N-]=[N+]=NC(=O)C[N+](=O)[O-]

ion formed                         atom  deprotonation enthalpy (eV)
[N-]=[N+]=NC(=O)[CH-][N+](=O)[O-]  C     14.124

### CC(=O)c1cc2cccc(Cl)c2[nH]1

ion formed                       atom  deprotonation enthalpy (eV)
CC(=O)c1cc2cccc(Cl)c2[n-]1       N     14.653
[CH2-]C(=O)c1cc2cccc(Cl)c2[nH]1  C     15.330

### CC(C)(C)c1cccnc1CO

ion formed             atom  deprotonation enthalpy (eV)
CC(C)(C)c1cccnc1C[O-]  O     16.022